## Conformers (computed, isolated molecules, atoms numbered as in the SMILES, hydrogens last, from a machine-learned potential, ±0.4 kJ/mol)

### C/C(=C\c1cocc1[N+](=O)[O-])c1ccc(NO)nn1

conformer,shape,relative energy (kJ/mol)
1,C2-C3-C4-C5 -33°; C7-C8-N9-O10 -179°; C1-C2-C12-C13 -156°; C14-C15-N16-O17 35°; C15-N16-O17-H29 -126°,0.0
2,C2-C3-C4-C5 -33°; C7-C8-N9-O10 -180°; C1-C2-C12-C13 -158°; C14-C15-N16-O17 170°; C15-N16-O17-H29 7°; hydrogen bond O17-H···N18 1.89 Å,4.8
3,C2-C3-C4-C5 -44°; C7-C8-N9-O10 -180°; C1-C2-C12-C13 1°; C14-C15-N16-O17 -35°; C15-N16-O17-H29 127°,9.1
4,C2-C3-C4-C5 -124°; C7-C8-N9-O10 10°; C1-C2-C12-C13 162°; C14-C15-N16-O17 -36°; C15-N16-O17-H29 128°,13.1

### C/C(=C/c1nc([N+](=O)[O-])nc(CCO)c1CO)[Si](C)(C)CCN

conformer,shape,relative energy (kJ/mol)
1,C2-C3-C4-N5 50°; N5-C6-N7-O8 -36°; N10-C11-C12-C13 -4°; C11-C12-C13-O14 65°; C12-C13-O14-H32 -72°; hydrogen bond O14-H···N10 2.19 Å; hydrogen bond O17-H···N23 1.88 Å,0.0
2,C2-C3-C4-N5 -18°; N5-C6-N7-O8 -134°; N10-C11-C12-C13 -78°; C11-C12-C13-O14 -67°; C12-C13-O14-H32 170°; hydrogen bond O17-H···O14 1.96 Å,13.8
3,C2-C3-C4-N5 29°; N5-C6-N7-O8 141°; N10-C11-C12-C13 -78°; C11-C12-C13-O14 -66°; C12-C13-O14-H32 173°; hydrogen bond O17-H···O14 1.94 Å,19.3
4,C2-C3-C4-N5 29°; N5-C6-N7-O8 149°; N10-C11-C12-C13 0°; C11-C12-C13-O14 64°; C12-C13-O14-H32 -74°; hydrogen bond O14-H···N10 2.20 Å,24.2
5,C2-C3-C4-N5 -29°; N5-C6-N7-O8 148°; N10-C11-C12-C13 -10°; C11-C12-C13-O14 68°; C12-C13-O14-H32 -71°; hydrogen bond O14-H···N10 2.16 Å,28.2

### C/C(=C/c1nnno1)C[P@](C)n1cnnc1F

conformer,shape,relative energy (kJ/mol)
1,C2-C3-C4-N5 -3°; C1-C2-C9-P10 -101°; C2-C9-P10-C11 -177°; C9-P10-N12-C13 -122°,0.0
2,C2-C3-C4-N5 -1°; C1-C2-C9-P10 75°; C2-C9-P10-C11 158°; C9-P10-N12-C13 80°,6.1
3,C2-C3-C4-N5 -3°; C1-C2-C9-P10 78°; C2-C9-P10-C11 -178°; C9-P10-N12-C13 -107°,6.8
4,C2-C3-C4-N5 -3°; C1-C2-C9-P10 -101°; C2-C9-P10-C11 -178°; C9-P10-N12-C13 56°,7.0
5,C2-C3-C4-N5 2°; C1-C2-C9-P10 92°; C2-C9-P10-C11 52°; C9-P10-N12-C13 -109°,7.4

### C/C(=C\c1nnno1)C[P@](C)n1cnnc1F

conformer,shape,relative energy (kJ/mol)
1,C2-C3-C4-N5 7°; C1-C2-C9-P10 -86°; C2-C9-P10-C11 173°; C9-P10-N12-C13 -124°,0.0
2,C2-C3-C4-N5 9°; C1-C2-C9-P10 -68°; C2-C9-P10-C11 -80°; C9-P10-N12-C13 -128°,0.8
3,C2-C3-C4-N5 -4°; C1-C2-C9-P10 110°; C2-C9-P10-C11 -67°; C9-P10-N12-C13 -127°,3.1
4,C2-C3-C4-N5 3°; C1-C2-C9-P10 -90°; C2-C9-P10-C11 47°; C9-P10-N12-C13 86°,6.1